# Calculated tautomers (isolated molecules, 298.15 K, ±0.5 kcal/mol)

tautomer A: tautomer B | ΔH (A to B) (kcal/mol) | ΔG (A to B) (kcal/mol)
- [N-]=[N+]=Cc1ccc(N)cc1: [N-]=[NH+]C=C1C=CC(=N)C=C1 | 51.0 | 51.2
- CCC1CCC(NC(C)=O)CC1: C=C(O)NC1CCC(CC)CC1 | 26.0 | 26.9
- CCC1CCC(NC(C)=O)CC1: CCC1CCC(N=C(C)O)CC1 | 13.9 | 14.3
- CC(=O)OC1CC(=O)N(C(C)C)C1: C=C(O)OC1CC(=O)N(C(C)C)C1 | 26.1 | 26.8
- CC(=O)OC1CC(=O)N(C(C)C)C1: C=C(O)OC1C=C(O)N(C(C)C)C1 | 52.0 | 52.8
- CC(=O)OC1CC(=O)N(C(C)C)C1: CC(=O)OC1C=C(O)N(C(C)C)C1 | 26.1 | 26.1
- C=CC(SC=CCC(=O)O)C1CC1: C=CC(SC=CC=C(O)O)C1CC1 | 20.0 | 19.5
- CC(=O)NCC(=O)C=CO: C=C(O)NC=C(O)CC=O | 35.9 | 35.7
- CC(=O)NCC(=O)C=CO: CC(=O)NC=C(O)CC=O | 10.1 | 9.9
- CC(=O)NCC(=O)C=CO: CC(O)=NC=C(O)CC=O | 20.5 | 19.7
- CC(=O)NCC(=O)C=CO: CC(=O)NCC(=O)CC=O | 4.9 | 4.0
- CC(C)C1CCC(=O)C(C2CC2)C1: CC(C)C1CCC(O)=C(C2CC2)C1 | 7.0 | 7.2
- CC(C)C1CCC(=O)C(C2CC2)C1: CC(C)C1CC=C(O)C(C2CC2)C1 | 9.7 | 9.9